Computed bond dissociation enthalpies (gas phase, 298.15 K, ±0.02 eV)

**CC1CNCSC1F**

bond: radicals formed; bond dissociation enthalpy (eV)
- C-F: CC1[CH]SCNC1 + fluorine atom, [F]; 4.663
- C-H: [CH2]C1CNCSC1F + hydrogen atom, [H]; 4.420
- C-H: C[C]1CNCSC1F + hydrogen atom, [H]; 4.241
- C-H: CC1[CH]NCSC1F + hydrogen atom, [H]; 4.176
- N-H: CC1C[N]CSC1F + hydrogen atom, [H]; 4.153
- C-H: CC1CNCS[C]1F + hydrogen atom, [H]; 4.151
- C-H: CC1CN[CH]SC1F + hydrogen atom, [H]; 3.979
- C-C: methyl radical, [CH3] + FC1[CH]CNCS1; 3.898

**CC1CSC(C#N)C1**

- C-C: CC1C[CH]SC1 + [C]#N; 4.767
- C-H: [CH2]C1CSC(C#N)C1 + hydrogen atom, [H]; 4.437
- C-H: CC1[CH]C(C#N)SC1 + hydrogen atom, [H]; 4.374
- C-H: C[C]1CSC(C#N)C1 + hydrogen atom, [H]; 4.210
- C-H: CC1[CH]SC(C#N)C1 + hydrogen atom, [H]; 4.029
- C-C: methyl radical, [CH3] + N#CC1C[CH]CS1; 3.850
- C-H: CC1CS[C](C#N)C1 + hydrogen atom, [H]; 3.590